# Isomers, computed (gas phase, 298.15 K, machine-learned potential, ±0.4 kcal/mol)

## C5H9NO3

isomer	relative enthalpy (kcal/mol)
NC/C=C/C(=O)OCO	0.0
COCOC(=O)/C=C\N	0.2
CO/C=C/C(=O)OCN	6.0
CC(=O)N/C=C\COO	55.3
COCC/C=C/[N+](=O)[O-]	79.5
CCC/C=C\O[N+](=O)[O-]	94.8

## C7H10O4

isomer	relative enthalpy (kcal/mol)
C[C@H]1C(=O)OC[C@@H]1CC(=O)O	0.0
COCCC(=C=O)OC(C)=O	61.1
CC#CCOCOCC(=O)O	69.9